**Conformers, computed (isolated molecules, atoms numbered as in the SMILES, hydrogens last, machine-learned potential, ±0.004 eV)**

O=C=C(CC1CC1)[N+](=O)[O-]:

conformer,shape,ΔE (eV)
1,C2-C3-C4-C5 6°; C3-C4-C5-C6 -78°; C2-C3-N8-O9 178°,0.000
2,C2-C3-C4-C5 -103°; C3-C4-C5-C6 83°; C2-C3-N8-O9 180°,0.014
3,C2-C3-C4-C5 -93°; C3-C4-C5-C6 -82°; C2-C3-N8-O9 -178°,0.030
4,C2-C3-C4-C5 92°; C3-C4-C5-C6 28°; C2-C3-N8-O9 -1°,0.052

Cc1cccc(C[N+](=O)[O-])c1:

conformer,shape,ΔE (eV)
1,C5-C6-C7-N8 -90°; C6-C7-N8-O9 -89°,0.000
2,C5-C6-C7-N8 -90°; C6-C7-N8-O9 -90°,0.000

C=C(C)C/N=C(/CC#N)OC:

conformer,shape,ΔE (eV)
1,C1-C2-C4-N5 1°; C2-C4-N5-C6 176°; N5-C6-C7-C8 -113°; N5-C6-O10-C11 -171°,0.000
2,C1-C2-C4-N5 -124°; C2-C4-N5-C6 177°; N5-C6-C7-C8 112°; N5-C6-O10-C11 175°,0.005
3,C1-C2-C4-N5 4°; C2-C4-N5-C6 -89°; N5-C6-C7-C8 -112°; N5-C6-O10-C11 -171°,0.010
4,C1-C2-C4-N5 -4°; C2-C4-N5-C6 90°; N5-C6-C7-C8 -114°; N5-C6-O10-C11 -167°,0.013

OCCC[SiH2]S:

conformer,shape,ΔE (eV)
1,H7-O1-C2-C3 66°; O1-C2-C3-C4 65°; C2-C3-C4-Si5 -61°; C3-C4-Si5-S6 90°; C4-Si5-S6-H16 -68°,0.000
2,H7-O1-C2-C3 -165°; O1-C2-C3-C4 63°; C2-C3-C4-Si5 -59°; C3-C4-Si5-S6 -163°; C4-Si5-S6-H16 63°,0.018
3,H7-O1-C2-C3 -179°; O1-C2-C3-C4 57°; C2-C3-C4-Si5 60°; C3-C4-Si5-S6 50°; C4-Si5-S6-H16 58°,0.048
4,H7-O1-C2-C3 -65°; O1-C2-C3-C4 -177°; C2-C3-C4-Si5 -180°; C3-C4-Si5-S6 61°; C4-Si5-S6-H16 -69°,0.057
5,H7-O1-C2-C3 -66°; O1-C2-C3-C4 -60°; C2-C3-C4-Si5 179°; C3-C4-Si5-S6 -61°; C4-Si5-S6-H16 70°,0.057